Geometry and vibrations, computed (gas phase, Å, at the energy minimum):

FC(F)(F)Oc1snc2ccccc12, C8H4F3NOS

18
FC(F)(F)Oc1snc2ccccc12 C8H4F3NOS
F 2.506 0.156 -2.856
C -0.852 -0.991 0.272
C -2.186 0.482 1.683
C 1.878 -0.912 -2.376
C 1.419 0.017 -0.301
H -2.798 -1.469 0.959
H -3.118 0.638 2.208
O 1.992 -1.004 -1.023
N 1.018 2.083 0.996
F 2.425 -1.995 -2.887
S 2.218 1.463 0.090
C -0.003 1.214 1.025
F 0.611 -0.842 -2.765
H -0.709 -1.909 -0.279
C 0.172 -0.002 0.295
C -2.003 -0.738 0.959
H -1.350 2.366 2.273
C -1.220 1.443 1.727

Frequencies (harmonic, cm-1): 18, 56, 86, 166, 186, 202, 326, 331, 413, 427, 475, 493, 514, 546, 564, 595, 628, 649, 694, 750, 766, 778, 841, 859, 895, 916, 975, 983, 997, 1010, 1131, 1160, 1204, 1232, 1240, 1281, 1311, 1342, 1419, 1434, 1479, 1548, 1577, 1666, 3189, 3199, 3212, 3218
Zero-point energy: 3.036 eV
Entropy at 298.15 K (vibrations below 60 cm^-1 counted as 60): 436.9 J/(mol K)
Rotational constants (GHz): 1.164, 0.465, 0.359

CN(c1nnns1)[C@]12OCNC[C@H]1CO[C@@H](CCO)[C@H]2[N+](=O)[O-], C11H18N6O5S

41
CN(c1nnns1)[C@]12OCNC[C@H]1CO[C@@H](CCO)[C@H]2[N+](=O)[O-] C11H18N6O5S
C 1.325 2.607 -2.224
O -1.350 0.019 1.571
H -0.575 1.865 -2.896
H -0.520 -2.570 0.511
H -1.392 -1.812 2.509
H 1.355 -0.054 -1.540
N -3.017 -1.627 1.217
H 0.699 -2.176 -1.507
H -3.816 -1.017 1.132
N 2.534 0.308 2.662
H 0.811 1.061 -3.621
O -2.374 1.158 -0.932
H -0.931 -2.615 -2.028
S 0.323 1.420 3.094
C -2.413 -1.817 -0.111
H -2.788 -1.078 -0.816
N 1.698 1.965 3.902
C 0.345 0.341 -1.693
C 1.908 -1.558 0.865
H 2.544 -1.024 0.156
H 1.480 -2.433 0.392
H 1.467 3.317 -3.041
H 0.870 3.142 -1.387
C -0.348 -1.861 -1.501
N 0.841 -0.714 1.401
N -1.370 1.632 -0.430
O -1.260 2.786 -0.040
C -0.885 -1.723 -0.073
N 2.726 1.287 3.579
O 2.566 2.028 -1.832
H -2.631 -0.636 2.995
C -0.398 -0.438 0.643
C 1.270 0.236 2.289
H -2.665 -2.808 -0.490
C -2.100 -1.063 2.151
C 0.426 1.480 -2.692
H 2.532 -1.875 1.694
H 0.588 1.423 0.151
C -0.146 0.767 -0.309
O -0.476 -0.667 -2.239
H 3.143 2.723 -1.512

Frequencies (harmonic, cm-1): 33, 38, 40, 53, 63, 82, 88, 124, 151, 165, 167, 193, 194, 219, 228, 251, 268, 288, 302, 311, 352, 358, 374, 379, 390, 424, 448, 472, 507, 538, 557, 592, 599, 617, 646, 670, 676, 700, 722, 769, 796, 806, 841, 859, 896, 912, 935, 940, 958, 966, 977, 990, 1009, 1054, 1065, 1086, 1094, 1100, 1112, 1122, 1135, 1147, 1153, 1161, 1192, 1212, 1222, 1229, 1250, 1260, 1268, 1296, 1304, 1308, 1314, 1321, 1331, 1346, 1353, 1362, 1375, 1396, 1402, 1408, 1415, 1419, 1434, 1449, 1460, 1489, 1498, 1504, 1509, 1516, 1525, 1530, 1533, 1545, 1615, 3023, 3024, 3031, 3040, 3043, 3052, 3059, 3064, 3073, 3104, 3114, 3122, 3130, 3140, 3155, 3190, 3556, 3858
Zero-point energy: 8.898 eV
Entropy at 298.15 K (vibrations below 60 cm^-1 counted as 60): 627.0 J/(mol K)
Rotational constants (GHz): 0.316, 0.255, 0.200